**Geometry, calculated (isolated molecules, Å, at the energy minimum)**

COC[C@@H](O)C(=O)Cc1ccccc1, C11H14O3

28
COC[C@@H](O)C(=O)Cc1ccccc1 C11H14O3
H 1.54 2.04 -2.09
H 3.77 2.70 1.51
O -1.69 -1.25 0.95
C 0.57 1.43 -0.28
H -0.99 1.61 -1.76
C 2.77 2.43 -0.37
H -2.99 -1.03 2.48
C -0.66 0.91 -0.99
H -1.17 -3.13 0.25
H -1.46 0.75 -0.27
H -2.64 -2.72 2.06
H 0.64 -1.38 -0.05
C -2.82 -1.72 1.66
H 3.57 2.86 -0.95
C 1.62 1.98 -1.01
H -3.70 -1.75 1.02
H 1.91 1.72 2.82
C 1.83 1.79 1.75
C -0.10 -1.63 -0.82
C -1.37 -2.11 -0.12
O 0.37 -2.68 -1.63
C 0.69 1.34 1.11
C -0.34 -0.40 -1.67
O -0.25 -0.49 -2.88
C 2.87 2.34 1.01
H 0.33 -2.34 -2.54
H -2.19 -2.17 -0.84
H -0.12 0.89 1.68

Rotational constants (GHz): 0.980, 0.459, 0.366

C#CN1CCC(C2CC2)CC1, C10H15N

26
C#CN1CCC(C2CC2)CC1 C10H15N
C 0.38 0.26 -0.53
H 1.02 2.40 -3.22
C 0.24 -1.12 1.57
C 1.08 1.43 -2.74
H -2.86 -0.28 0.57
C -1.11 0.57 -0.37
C 2.35 1.07 -2.01
C -2.51 -2.20 3.31
H -1.57 0.70 -1.35
H 0.63 -1.27 2.57
H 0.97 0.88 1.44
H 0.56 0.64 -3.26
C 0.99 -0.03 0.84
H 0.47 -0.65 -1.14
H -1.81 -1.47 -0.20
C -1.82 -0.54 0.39
H 0.33 -2.07 1.02
H 3.15 1.80 -2.00
H 2.67 0.04 -2.06
N -1.18 -0.76 1.68
H 1.07 2.33 -0.72
C 1.10 1.37 -1.24
H 2.04 -0.32 0.72
H -3.08 -2.76 4.02
H -1.22 1.50 0.18
C -1.88 -1.53 2.54

Rotational constants (GHz): 3.591, 0.538, 0.489

C=CCC1=C[C@@H](c2ccc(C#N)cc2)C1, C14H13N

28
C=CCC1=C[C@@H](c2ccc(C#N)cc2)C1 C14H13N
C 0.14 -1.60 -0.86
C -0.49 0.36 -1.25
N 3.57 1.81 5.15
H -4.75 0.94 -2.98
H -2.46 -1.93 -2.48
H 0.52 -2.32 -1.58
H 1.62 -0.13 -1.65
C -1.10 -0.84 -1.27
H -0.82 1.37 -1.46
C 0.64 0.41 1.57
C 1.18 0.80 2.78
H 0.10 -2.07 0.13
H -3.60 0.47 -0.90
H -0.42 0.23 1.49
H -2.82 -1.96 -0.77
H 0.55 0.93 3.65
C 0.86 -0.20 -0.86
H 4.43 1.09 1.85
H -3.94 -0.52 -3.78
C 2.55 1.05 2.88
C 1.45 0.25 0.44
C 3.37 0.90 1.77
H 3.46 0.38 -0.31
C 2.82 0.50 0.56
C -2.48 -1.31 -1.58
C -4.08 0.10 -2.90
C 3.11 1.47 4.14
C -3.44 -0.17 -1.76

Rotational constants (GHz): 1.867, 0.231, 0.217

CC[C@@H]1CCCC[C@H]1C(=O)O, C9H16O2

27
CC[C@@H]1CCCC[C@H]1C(=O)O C9H16O2
H 1.34 -0.35 -0.20
H -0.43 2.03 2.11
H 1.01 1.03 1.96
C 0.64 -1.52 -2.61
H -1.86 0.00 2.19
H 0.13 -2.43 -2.30
H 0.77 -1.54 2.05
C -0.06 1.08 1.73
H -1.01 -0.22 -2.12
H -1.27 1.19 -0.04
O -0.24 3.30 -0.55
H -1.51 -1.40 0.03
H 1.70 -1.63 -2.37
O 1.73 2.24 -0.58
C -0.29 -1.41 1.80
C -0.22 1.05 0.20
H -0.82 -2.25 2.25
C -0.44 -1.44 0.28
H 0.35 4.01 -0.85
C 0.27 -0.27 -0.40
H -0.64 -0.07 3.46
H -0.06 -2.38 -0.11
C 0.06 -0.29 -1.92
H 0.52 0.60 -2.35
C -0.78 -0.09 2.37
C 0.55 2.22 -0.36
H 0.54 -1.44 -3.69

Rotational constants (GHz): 1.188, 1.013, 0.621

COC[C@@H](CN)N=O, C4H10N2O2

18
COC[C@@H](CN)N=O C4H10N2O2
H -0.80 0.36 2.10
H -0.61 1.40 -2.99
H 1.08 1.92 -3.19
H -0.16 -2.50 2.24
H 1.29 -0.18 0.76
C -0.24 0.65 -0.51
C 0.28 -0.41 0.43
O 0.73 0.87 -1.50
H -1.64 -0.93 1.26
O 1.27 -2.37 -0.08
H -1.18 0.30 -0.97
C 0.28 1.79 -2.47
H 0.03 2.75 -2.02
H 0.71 -1.33 2.96
N -0.22 -1.56 2.63
H -0.45 1.57 0.04
C -0.66 -0.62 1.63
N 0.30 -1.70 -0.31

Rotational constants (GHz): 3.725, 1.129, 0.918

C[P@@](c1cc[nH]c1)[C@H](N)CC(=O)c1nncs1, C10H13N4OPS

30
C[P@@](c1cc[nH]c1)[C@H](N)CC(=O)c1nncs1 C10H13N4OPS
C -1.12 4.07 0.08
C -0.13 3.12 0.04
H -1.36 -1.15 0.23
C 0.43 -0.20 -0.03
H 0.87 0.44 -0.81
H 2.42 2.09 2.25
C -0.36 2.20 1.12
N -1.94 3.77 1.14
C 0.15 -3.29 -1.44
N -0.57 -3.77 -0.46
H -2.75 4.30 1.40
C -1.28 -5.01 -2.14
N -0.94 -0.50 -0.43
C -1.50 2.64 1.77
P 0.54 0.71 1.60
H -1.30 4.92 -0.54
H 0.84 -2.14 0.82
H -1.49 0.34 -0.43
H 0.67 3.08 -0.68
H -2.00 2.24 2.62
H 2.49 1.75 0.51
H 2.29 -1.29 0.21
S -0.13 -4.05 -2.96
H 2.96 0.51 1.69
C 2.27 1.32 1.49
C 1.23 -1.50 0.03
N -1.40 -4.77 -0.86
O 1.81 -1.88 -2.26
C 1.14 -2.19 -1.31
H -1.86 -5.78 -2.63

Rotational constants (GHz): 0.845, 0.172, 0.164